# Computed bond lengths and angles (gas phase, atoms numbered as in the SMILES, hydrogens last)

## N#CC[SiH3]

bond	length (Å)
N1#C2	1.157
C2-C3	1.454
C3-Si4	1.891

angle	value (degrees)
N1-C2-C3	177.6
C2-C3-Si4	111.5

## C=C[C@H](O/C=C/c1ccc([N+](=O)[O-])cc1)C1CC1

bond	length (Å)
C1=C2	1.330
C2-C3	1.499
C3-O4	1.435
O4-C5	1.347
C5=C6	1.342
C6-C7	1.463
C7:C8	1.401
C8:C9	1.386
C9:C10	1.386
C10-N11	1.463
N11=O12	1.223
N11-O13	1.223
C10:C14	1.388
C14:C15	1.385
C3-C16	1.500
C16-C17	1.500
C17-C18	1.504
C15:C7	1.402
C18-C16	1.499

angle	value (degrees)
C1-C2-C3	123.8
C2-C3-O4	110.8
C2-C3-C16	111.5
O4-C3-C16	106.2
C3-O4-C5	118.2
O4-C5-C6	128.2
C5-C6-C7	123.0
C6-C7-C8	118.7
C6-C7-C15	123.1
C8-C7-C15	118.2
C7-C8-C9	121.5
C8-C9-C10	118.5
C9-C10-N11	119.0
C9-C10-C14	121.8

## CN1CCO[C@]1(CN)[C@H](O)C(N)=O

bond	length (Å)
C1-N2	1.455
N2-C3	1.457
C3-C4	1.512
C4-O5	1.424
O5-C6	1.424
C6-C7	1.534
C7-N8	1.461
C6-C9	1.538
C9-O10	1.403
C9-C11	1.529
C11-N12	1.346
C11=O13	1.220
C6-N2	1.475

angle	value (degrees)
C1-N2-C3	113.1
C1-N2-C6	116.9
C3-N2-C6	104.6
N2-C3-C4	100.8
C3-C4-O5	103.8
C4-O5-C6	110.1
O5-C6-C7	106.5
O5-C6-C9	110.1
O5-C6-N2	104.4
C7-C6-C9	110.2
C7-C6-N2	115.9
C9-C6-N2	109.5
C6-C7-N8	112.0
C6-C9-O10	110.7

## CN1CCO[C@]1(CN)[C@@H](O)C(N)=O

bond	length (Å)
C1-N2	1.453
N2-C3	1.458
C3-C4	1.512
C4-O5	1.425
O5-C6	1.422
C6-C7	1.522
C7-N8	1.463
C6-C9	1.553
C9-O10	1.408
C9-C11	1.524
C11-N12	1.345
C11=O13	1.219
C6-N2	1.473

angle	value (degrees)
C1-N2-C3	114.5
C1-N2-C6	116.6
C3-N2-C6	106.8
N2-C3-C4	100.4
C3-C4-O5	103.7
C4-O5-C6	109.7
O5-C6-C7	107.8
O5-C6-C9	109.8
O5-C6-N2	104.7
C7-C6-C9	111.0
C7-C6-N2	116.1
C9-C6-N2	107.2
C6-C7-N8	109.8
C6-C9-O10	109.9

## C#C[C@H]1CN1C#N

bond	length (Å)
C1#C2	1.204
C2-C3	1.436
C3-C4	1.484
C4-N5	1.473
N5-C6	1.352
C6#N7	1.160
N5-C3	1.493

angle	value (degrees)
C1-C2-C3	178.6
C2-C3-C4	119.8
C2-C3-N5	119.3
C4-C3-N5	59.3
C3-C4-N5	60.6
C4-N5-C6	116.3
C4-N5-C3	60.0
C6-N5-C3	116.7
N5-C6-N7	176.2

## O=C(Cc1nnc[nH]1)[C@H]1C[C@@H](F)CCS1

bond	length (Å)
O1=C2	1.212
C2-C3	1.515
C3-C4	1.488
C4:N5	1.308
N5:N6	1.383
N6:C7	1.305
C7:N8	1.360
C2-C9	1.517
C9-C10	1.519
C10-C11	1.513
C11-F12	1.390
C11-C13	1.513
C13-C14	1.521
C14-S15	1.808
N8:C4	1.360
S15-C9	1.822

angle	value (degrees)
O1-C2-C3	122.1
O1-C2-C9	121.1
C3-C2-C9	116.7
C2-C3-C4	114.4
C3-C4-N5	124.4
C3-C4-N8	125.2
N5-C4-N8	110.4
C4-N5-N6	107.3
N5-N6-C7	107.0
N6-C7-N8	110.7
C7-N8-C4	104.7
C2-C9-C10	112.4
C2-C9-S15	107.6
C10-C9-S15	112.2